# Calculated conformers of C=C[C@@H](OC=N)c1ccc(C)cc1 (isolated molecules, atoms numbered as in the SMILES, hydrogens last, ±0.4 kJ/mol)

conformer: shape | relative energy (kJ/mol)
- 1: C1-C2-C3-O4 0°; C2-C3-O4-C5 -157°; C3-O4-C5-N6 2°; C2-C3-C7-C8 123° | 0.00
- 2: C1-C2-C3-O4 -133°; C2-C3-O4-C5 -155°; C3-O4-C5-N6 2°; C2-C3-C7-C8 108° | 0.72
- 3: C1-C2-C3-O4 116°; C2-C3-O4-C5 -86°; C3-O4-C5-N6 -3°; C2-C3-C7-C8 92° | 2.96
- 4: C1-C2-C3-O4 122°; C2-C3-O4-C5 -167°; C3-O4-C5-N6 -4°; C2-C3-C7-C8 -85° | 11.10
- 5: C1-C2-C3-O4 130°; C2-C3-O4-C5 -75°; C3-O4-C5-N6 2°; C2-C3-C7-C8 93° | 13.87